**Calculated conformers (isolated molecules, atoms numbered as in the SMILES, hydrogens last, ±0.1 kcal/mol)**

C#CC[C@@H]1C[N@]1NC(C)=O

conformer: shape | ΔE (kcal/mol)
1: C2-C3-C4-C5 141°; C5-N6-N7-C8 73°; N6-N7-C8-C9 162° | 0.00
2: C2-C3-C4-C5 -83°; C5-N6-N7-C8 -148°; N6-N7-C8-C9 -159° | 0.91
3: C2-C3-C4-C5 154°; C5-N6-N7-C8 175°; N6-N7-C8-C9 21° | 1.06
4: C2-C3-C4-C5 144°; C5-N6-N7-C8 98°; N6-N7-C8-C9 -24° | 1.09
5: C2-C3-C4-C5 -92°; C5-N6-N7-C8 70°; N6-N7-C8-C9 163° | 1.62

Nc1nnc(F)c(/C=N/O)n1

1: H12-N1-C2-N3 -161°; C5-C7-C8-N9 0°; C8-N9-O10-H15 -180° | 0.00
2: H12-N1-C2-N3 17°; C5-C7-C8-N9 180°; C8-N9-O10-H15 180° | 0.88

15
Nc1nnc(F)c(/C=N/O)n1 conformer 1, 0.00 kcal/mol
N -0.2261 -2.0039 2.4459
C 0.3018 -1.1082 1.5666
N 1.5573 -0.7128 1.7904
N 2.0606 0.2117 0.9757
C 1.3231 0.6758 0.0084
F 1.8815 1.5941 -0.7622
C 0.0087 0.2347 -0.2336
C -0.8709 0.6871 -1.3086
N -0.4853 1.5632 -2.1560
O -1.4940 1.8203 -3.0684
N -0.4986 -0.6807 0.5750
H -1.0328 -2.5116 2.1343
H 0.4325 -2.4917 3.0250
H -1.8602 0.2424 -1.3490
H -1.0975 2.4797 -3.6435

15
Nc1nnc(F)c(/C=N/O)n1 conformer 2, 0.88 kcal/mol
N 0.5908 1.7117 -2.3771
C 0.8758 0.9263 -1.3040
N 2.1740 0.7436 -1.0250
N 2.4707 0.0302 0.0571
C 1.4938 -0.4506 0.7700
F 1.8322 -1.1583 1.8463
C 0.1383 -0.2729 0.4570
C -0.9012 -0.8697 1.2977
N -2.1305 -0.6926 0.9957
O -2.9455 -1.3356 1.9114
N -0.1666 0.4380 -0.6133
H 1.3426 1.8785 -3.0204
H -0.3373 1.6372 -2.7496
H -0.6090 -1.4517 2.1642
H -3.8281 -1.1341 1.5899

Nc1ccc(CSC[SiH3])cc1

1: H12-N1-C2-C3 27°; C4-C5-C6-S7 109°; C5-C6-S7-C8 -58°; C6-S7-C8-Si9 179° | 0.00
2: H12-N1-C2-C3 156°; C4-C5-C6-S7 115°; C5-C6-S7-C8 -55°; C6-S7-C8-Si9 -74° | 0.02
3: H12-N1-C2-C3 157°; C4-C5-C6-S7 -72°; C5-C6-S7-C8 -60°; C6-S7-C8-Si9 98° | 0.81
4: H12-N1-C2-C3 -27°; C4-C5-C6-S7 -105°; C5-C6-S7-C8 59°; C6-S7-C8-Si9 -98° | 0.91
5: H12-N1-C2-C3 156°; C4-C5-C6-S7 -89°; C5-C6-S7-C8 -180°; C6-S7-C8-Si9 -180° | 1.16